# Conformers (computed, gas phase, atoms numbered as in the SMILES, hydrogens last, ±0.1 kcal/mol)

## OB(O)[C@]12CCCCC[C@@H]1SCCC[C@@H]1CNCC[C@H]12

conformer,shape,ΔE (kcal/mol)
1,H21-O1-B2-O3 1°; O1-B2-O3-H22 -166°; O1-B2-C4-C5 -61°; C14 on C15 equatorial; C4 on C20 equatorial,0.00
2,H21-O1-B2-O3 1°; O1-B2-O3-H22 180°; O1-B2-C4-C5 -16°,3.56
3,H21-O1-B2-O3 -177°; O1-B2-O3-H22 -167°; O1-B2-C4-C5 -61°; C14 on C15 equatorial; C4 on C20 equatorial,3.61
4,H21-O1-B2-O3 0°; O1-B2-O3-H22 -4°; O1-B2-C4-C5 -79°; C14 on C15 equatorial; C4 on C20 equatorial,8.07

## FC(F)(F)c1cnc[nH]1

conformer,shape,ΔE (kcal/mol)
1,F1-C2-C5-C6 4°,0.00
2,F1-C2-C5-C6 -180°,0.68

12
FC(F)(F)c1cnc[nH]1 conformer 1, 0.00 kcal/mol
F 2.086 -1.310 0.741
C 1.433 -0.832 -0.313
F 1.169 -1.859 -1.137
F 2.272 -0.026 -0.984
C 0.201 -0.128 0.103
C -0.310 0.162 1.336
N -1.487 0.858 1.207
C -1.675 0.981 -0.085
N -0.681 0.402 -0.805
H 0.103 -0.090 2.295
H -2.507 1.478 -0.554
H -0.604 0.363 -1.805

12
FC(F)(F)c1cnc[nH]1 conformer 2, 0.68 kcal/mol
F -1.049 -0.112 -2.164
C -0.019 0.540 -1.600
F 1.074 0.250 -2.310
F -0.242 1.847 -1.756
C 0.115 0.155 -0.174
C 0.992 0.540 0.801
N 0.705 -0.105 1.976
C -0.331 -0.867 1.709
N -0.731 -0.748 0.420
H 1.805 1.240 0.720
H -0.828 -1.517 2.407
H -1.493 -1.222 -0.030

## C#C[C@H]1CN[C@H]([C@@](C)(Br)CC(=O)OC)CCC[C@H]1O

conformer,shape,ΔE (kcal/mol)
1,N5-C6-C7-C8 58°; C6-C7-C10-C11 -176°; C7-C10-C11-O12 -66°; C10-C11-O13-C14 -178°; C17-C18-O19-H41 -168°,0.00
2,N5-C6-C7-C8 174°; C6-C7-C10-C11 -172°; C7-C10-C11-O12 -66°; C10-C11-O13-C14 -178°; C17-C18-O19-H41 178°,0.43
3,N5-C6-C7-C8 -179°; C6-C7-C10-C11 -170°; C7-C10-C11-O12 -65°; C10-C11-O13-C14 -177°; C17-C18-O19-H41 -177°,0.54
4,N5-C6-C7-C8 54°; C6-C7-C10-C11 53°; C7-C10-C11-O12 -111°; C10-C11-O13-C14 -176°; C17-C18-O19-H41 72°,1.05
5,N5-C6-C7-C8 -176°; C6-C7-C10-C11 55°; C7-C10-C11-O12 -113°; C10-C11-O13-C14 -180°; C17-C18-O19-H41 -173°,1.35

## C#C[C@H]1CN[C@H]([C@@](C)(Br)CC(=O)OC)CCC[C@@H]1O

conformer,shape,ΔE (kcal/mol)
1,N5-C6-C7-C8 -59°; C6-C7-C10-C11 -165°; C7-C10-C11-O12 -64°; C10-C11-O13-C14 -178°; C17-C18-O19-H41 -179°,0.00
2,N5-C6-C7-C8 65°; C6-C7-C10-C11 65°; C7-C10-C11-O12 45°; C10-C11-O13-C14 -179°; C17-C18-O19-H41 -71°; hydrogen bond O19-H···N5 1.96 Å,0.64
3,N5-C6-C7-C8 -57°; C6-C7-C10-C11 77°; C7-C10-C11-O12 48°; C10-C11-O13-C14 -178°; C17-C18-O19-H41 -179°,0.84
4,N5-C6-C7-C8 -53°; C6-C7-C10-C11 -167°; C7-C10-C11-O12 -64°; C10-C11-O13-C14 -178°; C17-C18-O19-H41 -180°,2.55
5,N5-C6-C7-C8 169°; C6-C7-C10-C11 55°; C7-C10-C11-O12 33°; C10-C11-O13-C14 -178°; C17-C18-O19-H41 -66°,2.66

## C[C@H](Br)CCCc1ccccc1

conformer,shape,ΔE (kcal/mol)
1,C1-C2-C4-C5 -178°; C2-C4-C5-C6 58°; C4-C5-C6-C7 56°; C5-C6-C7-C8 -114°,0.00
2,C1-C2-C4-C5 -174°; C2-C4-C5-C6 180°; C4-C5-C6-C7 -62°; C5-C6-C7-C8 -72°,0.20
3,C1-C2-C4-C5 179°; C2-C4-C5-C6 55°; C4-C5-C6-C7 175°; C5-C6-C7-C8 -90°,0.51
4,C1-C2-C4-C5 -172°; C2-C4-C5-C6 180°; C4-C5-C6-C7 -177°; C5-C6-C7-C8 -86°,0.62
5,C1-C2-C4-C5 -66°; C2-C4-C5-C6 -175°; C4-C5-C6-C7 -64°; C5-C6-C7-C8 -75°,0.96

## CS(=O)(=O)[C@H]1CC[C@@H]2CC[C@@]2(C(=O)C2CCC2)CCN1

conformer,shape,ΔE (kcal/mol)
1,C1-S2-C5-C6 179°; C10-C11-C12-O13 -144°; C11-C12-C14-C15 -98°,0.00
2,C1-S2-C5-C6 68°; C10-C11-C12-O13 -72°; C11-C12-C14-C15 -171°,0.31
3,C1-S2-C5-C6 165°; C10-C11-C12-O13 -149°; C11-C12-C14-C15 164°,0.37
4,C1-S2-C5-C6 175°; C10-C11-C12-O13 -85°; C11-C12-C14-C15 102°,1.34